**Reaction enthalpies from bond strengths, computed (gas phase, 298.15 K, bond dissociation enthalpies in kcal/mol, ±0.4 kcal/mol)**

O=NCC[SiH3] + hydrogen chloride, Cl -> O=NC(Cl)C[SiH3] + hydrogen, [H][H]; broken C-H in O=NCC[SiH3] 68.5, Cl-H in hydrogen chloride, Cl 103.0; formed C-Cl in O=NC(Cl)C[SiH3] 51.3, H-H in hydrogen, [H][H] 104.1; ΔH 171.5 - 155.4 = 16.1 kcal/mol